Bond dissociation enthalpies of CC(CCc1ccccc1)OC(=O)CC(F)F, calculated (gas phase, 298.15 K, machine-learned potential, ±0.6 kcal/mol)

bond: radicals formed, bond dissociation enthalpy (kcal/mol)
- C-F: CC(CCc1ccccc1)OC(=O)C[CH]F + [F] (fluorine atom), 121.2
- C-H: CC(CCc1cc[c]cc1)OC(=O)CC(F)F + [H] (hydrogen atom), 112.6
- C-H: CC(CCc1c[c]ccc1)OC(=O)CC(F)F + [H] (hydrogen atom), 112.6
- C-H: CC(CCc1[c]cccc1)OC(=O)CC(F)F + [H] (hydrogen atom), 112.0
- C-C: [CH2]CC(C)OC(=O)CC(F)F + [c]1ccccc1 (phenyl radical), 103.9
- C-H: [CH2]C(CCc1ccccc1)OC(=O)CC(F)F + [H] (hydrogen atom), 103.0
- C-O: CC([O])CCc1ccccc1 + O=[C]CC(F)F, 102.9
- C-H: CC(CCc1ccccc1)OC(=O)C[C](F)F + [H] (hydrogen atom), 102.3
- C-H: CC(CCc1ccccc1)OC(=O)[CH]C(F)F + [H] (hydrogen atom), 99.0
- C-H: CC([CH]Cc1ccccc1)OC(=O)CC(F)F + [H] (hydrogen atom), 98.8
- C-H: C[C](CCc1ccccc1)OC(=O)CC(F)F + [H] (hydrogen atom), 97.9
- C-O: C[CH]CCc1ccccc1 + [O]C(=O)CC(F)F, 94.2
- C-C: CC(CCc1ccccc1)O[C]=O + [CH2]C(F)F, 93.7
- C-C: [CH2]C(=O)OC(C)CCc1ccccc1 + F[CH]F, 92.1
- C-C: [CH3] (methyl radical) + O=C(CC(F)F)O[CH]CCc1ccccc1, 91.1
- C-C: C[CH]OC(=O)CC(F)F + [CH2]Cc1ccccc1, 90.9
- C-H: CC(C[CH]c1ccccc1)OC(=O)CC(F)F + [H] (hydrogen atom), 87.6
- C-C: [CH2]C(C)OC(=O)CC(F)F + [CH2]c1ccccc1 (benzyl radical), 79.4